**Torsional energies of CC(C)c1cc([N+](=O)[O-])no1 (computed, isolated molecules, the rest relaxed at each angle, atoms numbered as in the SMILES, hydrogens last, from a machine-learned potential, ±0.4 kJ/mol)**

| C5-C6-N7-O8 angle (degrees) | torsional energy (kJ/mol) |
| --- | --- |
| 0 | 0.0 |
| 30 | 2.8 |
| 60 | 9.5 |
| 90 | 13.2 |
| 120 | 9.3 |
| 150 | 2.7 |
| 180 | 0.0 |
| 210 | 2.7 |
| 240 | 9.3 |
| 270 | 13.2 |
| 300 | 9.5 |
| 330 | 2.8 |